Computed geometry (gas phase, Å, at the energy minimum):

24
C9H12O2S
H -0.9276 2.3852 -1.8941
C -1.4671 -1.0370 1.6210
C 2.7665 -0.1116 -0.4058
H 3.0207 1.8049 -1.3521
H 3.7619 -0.4548 -0.6506
H -0.7962 1.1183 0.4261
H -1.7829 -1.7555 2.3731
C 2.3520 1.1600 -0.7974
O -0.1412 -1.3985 1.3042
C 0.6144 2.9779 -0.8755
C 1.0724 1.5963 -0.4810
H 0.7343 3.6651 -0.0381
S -2.6141 -1.0954 0.2349
C 0.6218 -0.5075 0.6018
H 2.2098 -1.9377 0.5964
H -1.5196 -0.0314 2.0392
O -0.7612 3.0388 -1.2109
C 1.9082 -0.9471 0.2879
H -3.2626 -3.0749 -0.8747
H 1.2375 3.3452 -1.6955
H -3.0034 -3.3942 0.8492
C 0.2003 0.7600 0.2197
C -2.6136 -2.8781 -0.0255
H -1.6104 -3.2279 -0.2525

Structure: CSCOc1cccc(CO)c1

27
C8H14N2OS2
C 1.6965 0.4450 0.5223
S -2.4807 1.3663 -0.7966
N 0.2566 -1.3347 -1.3604
C 0.5670 0.8915 -0.4087
H 0.5788 -1.7210 -3.3969
C -1.2696 -0.6129 0.5296
H -1.2217 -1.2178 2.4236
H -2.2039 -0.7339 -1.7838
H 2.6129 0.9719 0.2547
N -0.6066 -0.7499 1.7762
C -1.5465 0.1344 -1.6896
S -0.7261 0.3780 -3.2630
H -1.7771 -1.5612 0.3305
C -0.4328 -0.2372 -0.6903
H 2.0391 0.0281 2.6030
H -0.3638 -2.1345 -1.4097
H 0.9703 1.2262 -1.3629
H -0.1426 0.3693 3.4579
H 1.6672 1.7120 2.2756
O -2.3258 0.4157 0.6037
H 0.0358 1.7506 -0.0014
C 1.4063 0.6858 2.0055
C 0.5671 -0.8845 -2.7053
H 1.5249 -0.3731 -2.7331
H -0.6557 1.3326 2.0912
C -0.0539 0.4675 2.3770
H 1.8841 -0.6141 0.3510

Structure: C1CC[C@]23NCS[C@@H]2SO[C@@H]3NC1

29
C7H16N2O3S
C 0.1815 -1.6239 -0.4137
H -0.4060 1.4303 3.3255
C 1.6859 -1.4785 -0.6277
H -0.9929 2.0936 0.9949
C -0.0237 1.6487 1.2194
N -2.6393 -1.2641 1.0996
N 1.3563 0.7446 -1.5317
S -2.2779 -0.4066 -0.2439
H 1.5765 -1.0084 -2.7217
H 2.1423 -1.0635 0.2708
C -0.0927 0.6410 -1.4392
C 0.3484 1.8564 2.6663
H -0.5257 1.6312 -1.3152
H -2.2610 -0.8425 1.9365
H 1.5947 1.4002 -2.2628
H 3.0403 -0.4112 -1.9235
C 1.9679 -0.5532 -1.7989
O -0.0782 0.2299 1.0142
H 0.4278 2.9214 2.8791
H -0.5496 0.1856 -2.3288
O -2.6815 -1.2051 -1.3579
H -0.0194 -2.2155 0.4806
C -0.4580 -0.2499 -0.2514
H -0.2764 -2.1241 -1.2683
H 0.7352 2.0699 0.5596
H 1.3053 1.3863 2.8848
H -2.4048 -2.2417 1.0088
O -2.8007 0.9082 -0.0441
H 2.1256 -2.4590 -0.8112

Structure: CCO[C@]1(S(N)(=O)=O)CCCNC1

30
C12H14N4
C 0.0836 1.5605 -3.7328
H 3.1318 -1.7891 2.0192
H -1.5155 0.1867 -1.0704
C 2.1015 -0.7724 0.4338
C -0.9397 -1.6374 4.2154
H -1.2372 -2.6724 4.0184
C 2.2013 -1.3412 1.6915
N -0.1713 -0.2865 0.9351
C 0.6056 0.3826 -1.2279
H 2.2154 1.7788 -3.8783
H 0.5453 2.6957 -5.3508
C 1.3937 1.4247 -3.2692
C -2.3197 -0.4711 2.5451
H 2.6700 0.7684 -1.6978
H -1.9833 1.1947 -3.2772
H -2.7916 -1.2934 1.9973
N -0.1717 2.0851 -4.9974
H -1.6188 -1.2151 4.9532
C -0.9630 1.1038 -2.9269
H -2.2612 0.3882 1.8869
N 1.1967 -1.3925 2.5609
C 0.0435 -0.8422 2.1381
H 0.0696 -1.6393 4.6081
N -0.9983 -0.8250 3.0181
H 2.9370 -0.7828 -0.2469
C -0.7034 0.5320 -1.6932
C 0.8584 -0.2390 0.0864
C 1.6464 0.8416 -2.0373
H -2.9370 -0.2277 3.4070
H -1.0882 2.4845 -5.1086

Structure: CN(C)c1nccc(-c2ccc(N)cc2)n1

17
C3H6N4O4
O -0.1909 -1.2270 -2.6533
N 0.1725 1.6919 0.3352
O 0.7636 -1.8150 0.7065
H -0.8274 1.6167 1.9703
H -1.4122 -1.1167 0.7917
H 3.0125 -0.6458 0.7259
H -1.5667 0.6567 -1.5378
C -1.0987 -0.0759 -0.8952
N 2.2257 -0.0870 0.4523
H 2.3081 0.9088 0.3536
C -0.1182 0.3100 0.1364
C 1.0063 -0.6470 0.4710
O -1.4426 -2.3382 -1.2599
H -0.5088 2.2670 -0.1488
N -0.8844 -1.3340 -1.6547
O 0.0368 1.9784 1.7210
N -1.4756 -0.1429 0.4858

Structure: NC(=O)[C@]1(NO)N[C@@H]1[N+](=O)[O-]